## Computed bond lengths and angles of CC(=O)[C@H]1C[C@H]2[C@@H](C[C@@H]1[C@H](C)c1ccccn1)C[C@H]2C#N (isolated molecules, atoms numbered as in the SMILES, hydrogens last)

bond,length (Å)
C1-C2,1.506
C2=O3,1.213
C2-C4,1.524
C4-C5,1.548
C5-C6,1.515
C6-C7,1.553
C7-C8,1.521
C8-C9,1.530
C9-C10,1.544
C10-C11,1.525
C10-C12,1.510
C12:C13,1.396
C13:C14,1.384
C14:C15,1.390
C15:C16,1.386
C16:N17,1.338
C7-C18,1.546
C18-C19,1.551
C19-C20,1.455
C20#N21,1.157
C9-C4,1.542
N17:C12,1.337
C19-C6,1.555
C1-H22,1.090
C1-H23,1.090
C1-H24,1.086
C4-H25,1.091
C5-H26,1.092
C5-H27,1.091
C6-H28,1.089
C7-H29,1.090
C8-H30,1.093
C8-H31,1.092
C9-H32,1.095
C10-H33,1.094
C11-H34,1.089
C11-H35,1.089
C11-H36,1.088
C13-H37,1.081
C14-H38,1.081
C15-H39,1.080
C16-H40,1.083
C18-H41,1.089
C18-H42,1.087
C19-H43,1.088

angle,value (degrees)
C1-C2-O3,121.8
C1-C2-C4,116.0
O3-C2-C4,122.1
C2-C4-C5,107.4
C2-C4-C9,112.2
C5-C4-C9,111.8
C4-C5-C6,110.1
C5-C6-C7,109.6
C5-C6-C19,115.2
C7-C6-C19,88.4
C6-C7-C8,113.7
C6-C7-C18,89.1
C8-C7-C18,119.5
C7-C8-C9,108.8